Calculated bond lengths and angles (gas phase, atoms numbered as in the SMILES, hydrogens last):

**C(=C/c1cc2ccccc2c2c1CCS2)/c1ccnnc1**

| bond | length (Å) |
| --- | --- |
| C1=C2 | 1.342 |
| C2-C3 | 1.479 |
| C3:C4 | 1.379 |
| C4:C5 | 1.415 |
| C5:C6 | 1.417 |
| C6:C7 | 1.371 |
| C7:C8 | 1.412 |
| C8:C9 | 1.372 |
| C9:C10 | 1.415 |
| C10:C11 | 1.417 |
| C11:C12 | 1.379 |
| C12-C13 | 1.508 |
| C13-C14 | 1.525 |
| C14-S15 | 1.822 |
| C1-C16 | 1.467 |
| C16:C17 | 1.385 |
| C17:C18 | 1.392 |
| C18:N19 | 1.332 |
| N19:N20 | 1.334 |
| N20:C21 | 1.328 |
| C12:C3 | 1.419 |
| C21:C16 | 1.402 |
| C10:C5 | 1.420 |
| S15-C11 | 1.758 |
| C1-H22 | 1.084 |
| C2-H23 | 1.084 |
| C4-H24 | 1.083 |
| C6-H25 | 1.082 |
| C7-H26 | 1.081 |
| C8-H27 | 1.081 |
| C9-H28 | 1.082 |
| C13-H29 | 1.087 |
| C13-H30 | 1.095 |
| C14-H31 | 1.090 |
| C14-H32 | 1.086 |
| C17-H33 | 1.080 |
| C18-H34 | 1.081 |
| C21-H35 | 1.083 |

| angle | value (degrees) |
| --- | --- |
| C2-C1-C16 | 126.8 |
| C1-C2-C3 | 126.7 |
| C2-C3-C4 | 119.1 |
| C2-C3-C12 | 122.0 |
| C4-C3-C12 | 118.9 |
| C3-C4-C5 | 121.7 |
| C4-C5-C6 | 121.7 |
| C4-C5-C10 | 119.6 |
| C6-C5-C10 | 118.7 |
| C5-C6-C7 | 120.7 |
| C6-C7-C8 | 120.3 |
| C7-C8-C9 | 120.3 |
| C8-C9-C10 | 120.4 |
| C9-C10-C11 | 123.0 |

**C=C[C@@H]1S[C@@]2(C)NCN[C@@]2(/C=N\O)C[C@@H]1N**

| bond | length (Å) |
| --- | --- |
| C1=C2 | 1.333 |
| C2-C3 | 1.497 |
| C3-S4 | 1.824 |
| S4-C5 | 1.862 |
| C5-C6 | 1.519 |
| C5-N7 | 1.449 |
| N7-C8 | 1.478 |
| C8-N9 | 1.467 |
| N9-C10 | 1.477 |
| C10-C11 | 1.518 |
| C11=N12 | 1.282 |
| N12-O13 | 1.382 |
| C10-C14 | 1.532 |
| C14-C15 | 1.531 |
| C15-N16 | 1.458 |
| C15-C3 | 1.531 |
| C10-C5 | 1.548 |
| C1-H17 | 1.082 |
| C1-H18 | 1.080 |
| C2-H19 | 1.083 |
| C3-H20 | 1.091 |
| C6-H21 | 1.088 |
| C6-H22 | 1.088 |
| C6-H23 | 1.088 |
| N7-H24 | 1.011 |
| C8-H25 | 1.089 |
| C8-H26 | 1.089 |
| N9-H27 | 1.013 |
| C11-H28 | 1.081 |
| O13-H29 | 0.984 |
| C14-H30 | 1.092 |
| C14-H31 | 1.094 |
| C15-H32 | 1.093 |
| N16-H33 | 1.012 |
| N16-H34 | 1.013 |

| angle | value (degrees) |
| --- | --- |
| C1-C2-C3 | 123.1 |
| C2-C3-S4 | 113.6 |
| C2-C3-C15 | 113.9 |
| S4-C3-C15 | 109.7 |
| C3-S4-C5 | 105.2 |
| S4-C5-C6 | 110.9 |
| S4-C5-N7 | 107.5 |
| S4-C5-C10 | 109.2 |
| C6-C5-N7 | 110.8 |
| C6-C5-C10 | 117.2 |
| N7-C5-C10 | 100.6 |
| C5-N7-C8 | 108.3 |
| N7-C8-N9 | 106.3 |
| C8-N9-C10 | 104.4 |

**C=C[C@@H]1S[C@@]2(C)NCN[C@]2(/C=N\O)C[C@H]1N**

| bond | length (Å) |
| --- | --- |
| C1=C2 | 1.332 |
| C2-C3 | 1.495 |
| C3-S4 | 1.838 |
| S4-C5 | 1.829 |
| C5-C6 | 1.529 |
| C5-N7 | 1.460 |
| N7-C8 | 1.478 |
| C8-N9 | 1.472 |
| N9-C10 | 1.470 |
| C10-C11 | 1.524 |
| C11=N12 | 1.277 |
| N12-O13 | 1.417 |
| C10-C14 | 1.525 |
| C14-C15 | 1.540 |
| C15-N16 | 1.457 |
| C15-C3 | 1.544 |
| C10-C5 | 1.533 |
| C1-H17 | 1.082 |
| C1-H18 | 1.080 |
| C2-H19 | 1.086 |
| C3-H20 | 1.093 |
| C6-H21 | 1.090 |
| C6-H22 | 1.087 |
| C6-H23 | 1.089 |
| N7-H24 | 1.011 |
| C8-H25 | 1.093 |
| C8-H26 | 1.092 |
| N9-H27 | 1.011 |
| C11-H28 | 1.082 |
| O13-H29 | 0.960 |
| C14-H30 | 1.089 |
| C14-H31 | 1.089 |
| C15-H32 | 1.092 |
| N16-H33 | 1.012 |
| N16-H34 | 1.014 |

| angle | value (degrees) |
| --- | --- |
| C1-C2-C3 | 124.0 |
| C2-C3-S4 | 105.3 |
| C2-C3-C15 | 111.1 |
| S4-C3-C15 | 113.1 |
| C3-S4-C5 | 100.7 |
| S4-C5-C6 | 109.9 |
| S4-C5-N7 | 112.1 |
| S4-C5-C10 | 110.5 |
| C6-C5-N7 | 111.6 |
| C6-C5-C10 | 113.4 |
| N7-C5-C10 | 99.1 |
| C5-N7-C8 | 105.5 |
| N7-C8-N9 | 104.8 |
| C8-N9-C10 | 105.5 |

**O=CN1CCO[C@@H](Br)C1**

| bond | length (Å) |
| --- | --- |
| O1=C2 | 1.212 |
| C2-N3 | 1.361 |
| N3-C4 | 1.450 |
| C4-C5 | 1.515 |
| C5-O6 | 1.433 |
| O6-C7 | 1.375 |
| C7-Br8 | 1.989 |
| C7-C9 | 1.522 |
| C9-N3 | 1.438 |
| C2-H10 | 1.099 |
| C4-H11 | 1.087 |
| C4-H12 | 1.092 |
| C5-H13 | 1.091 |
| C5-H14 | 1.086 |
| C7-H15 | 1.084 |
| C9-H16 | 1.087 |
| C9-H17 | 1.094 |

| angle | value (degrees) |
| --- | --- |
| O1-C2-N3 | 124.7 |
| C2-N3-C4 | 120.8 |
| C2-N3-C9 | 122.2 |
| C4-N3-C9 | 114.6 |
| N3-C4-C5 | 108.9 |
| C4-C5-O6 | 111.1 |
| C5-O6-C7 | 114.4 |
| O6-C7-Br8 | 111.6 |
| O6-C7-C9 | 112.7 |
| Br8-C7-C9 | 108.4 |
| C7-C9-N3 | 110.5 |

**CS(=O)(=O)c1cc(C(N)=O)oc1C(=O)O**

| bond | length (Å) |
| --- | --- |
| C1-S2 | 1.761 |
| S2=O3 | 1.425 |
| S2=O4 | 1.442 |
| S2-C5 | 1.748 |
| C5:C6 | 1.425 |
| C6:C7 | 1.356 |
| C7-C8 | 1.481 |
| C8-N9 | 1.351 |
| C8=O10 | 1.214 |
| C7:O11 | 1.359 |
| O11:C12 | 1.348 |
| C12-C13 | 1.496 |
| C13=O14 | 1.200 |
| C13-O15 | 1.326 |
| C12:C5 | 1.376 |
| C1-H16 | 1.087 |
| C1-H17 | 1.086 |
| C1-H18 | 1.088 |
| C6-H19 | 1.075 |
| N9-H20 | 1.003 |
| N9-H21 | 1.003 |
| O15-H22 | 0.979 |

| angle | value (degrees) |
| --- | --- |
| C1-S2-O3 | 108.9 |
| C1-S2-O4 | 107.6 |
| C1-S2-C5 | 104.0 |
| O3-S2-O4 | 119.8 |
| O3-S2-C5 | 107.6 |
| O4-S2-C5 | 107.9 |
| S2-C5-C6 | 123.0 |
| S2-C5-C12 | 129.7 |
| C6-C5-C12 | 107.3 |
| C5-C6-C7 | 105.2 |
| C6-C7-C8 | 130.8 |
| C6-C7-O11 | 110.7 |
| C8-C7-O11 | 118.5 |
| C7-C8-N9 | 114.9 |

**C[S@@](=O)/C=C/C=C/C=C/OC(F)(F)F**

| bond | length (Å) |
| --- | --- |
| C1-S2 | 1.800 |
| S2=O3 | 1.480 |
| S2-C4 | 1.771 |
| C4=C5 | 1.339 |
| C5-C6 | 1.446 |
| C6=C7 | 1.347 |
| C7-C8 | 1.444 |
| C8=C9 | 1.333 |
| C9-O10 | 1.383 |
| O10-C11 | 1.348 |
| C11-F12 | 1.316 |
| C11-F13 | 1.334 |
| C11-F14 | 1.333 |
| C1-H15 | 1.087 |
| C1-H16 | 1.088 |
| C1-H17 | 1.089 |
| C4-H18 | 1.084 |
| C5-H19 | 1.086 |
| C6-H20 | 1.085 |
| C7-H21 | 1.085 |
| C8-H22 | 1.083 |
| C9-H23 | 1.081 |

| angle | value (degrees) |
| --- | --- |
| C1-S2-O3 | 106.8 |
| C1-S2-C4 | 96.1 |
| O3-S2-C4 | 107.3 |
| S2-C4-C5 | 119.3 |
| C4-C5-C6 | 123.9 |
| C5-C6-C7 | 122.7 |
| C6-C7-C8 | 123.5 |
| C7-C8-C9 | 121.9 |
| C8-C9-O10 | 119.5 |
| C9-O10-C11 | 115.5 |
| O10-C11-F12 | 108.0 |
| O10-C11-F13 | 112.1 |
| O10-C11-F14 | 112.1 |
| F12-C11-F13 | 108.8 |